Reaction enthalpies from bond strengths (calculated, isolated molecules, 298.15 K, bond dissociation enthalpies in kcal/mol, ±0.5 kcal/mol):

C=Cc1cscc1N + F (hydrogen fluoride) → NF + C=Cc1ccsc1; broken N-C in C=Cc1cscc1N 103.5, F-H in F (hydrogen fluoride) 136.3; formed N-F in NF 69.7, C-H in C=Cc1ccsc1 115.1; ΔH 239.8 - 184.8 = 55.0 kcal/mol